# Computed geometry (isolated molecules, Å, at the energy minimum)

33
C16H15NO
H 4.2552 1.3719 -0.6886
H 0.4953 -0.6284 4.3833
H -5.2555 -0.4929 0.5540
C -0.6647 -0.3118 1.2083
H 2.1036 2.3753 -1.7975
H -0.7539 -1.0699 -1.4016
C 1.7995 0.4488 -2.4460
C -2.8618 -1.1560 -1.7460
C 1.6100 0.2052 2.7552
N 1.7060 1.8010 -2.5176
H -2.7411 -1.4520 -2.7784
C -4.2713 -0.6257 0.1272
H -5.0089 -1.1731 -1.8144
C -3.1453 -0.4055 0.9106
C 2.8337 1.1053 0.8013
H 1.0037 2.1879 -3.1216
C -1.8628 -0.5575 0.3766
O 1.1550 -0.2926 -3.1629
C 0.4719 0.2667 0.6407
C 2.7835 -0.1040 -1.4223
C -1.7345 -0.9352 -0.9638
C 0.4892 -0.3752 3.3323
C -4.1332 -1.0029 -1.2043
H 0.4283 0.5745 -0.3933
H -1.5005 -1.1123 3.0185
H -3.2610 -0.0874 1.9378
H 3.3910 1.7713 1.4508
C -0.6397 -0.6403 2.5653
H 3.5952 -0.5439 -2.0033
H 2.4859 0.4116 3.3561
C 1.6227 0.5135 1.3911
C 3.3394 0.8593 -0.4173
H 2.2650 -0.9261 -0.9304
SMILES: NC(=O)C/C=C\c1cccc(-c2ccccc2)c1

26
C11H10F3NO
H 2.0370 0.6233 -3.0666
H 0.0073 2.6635 3.3244
H 2.4431 -1.5693 -1.0326
H 3.3705 -2.7467 -1.9114
H 0.7745 -0.2783 -3.8918
C -0.0414 0.8555 0.4423
C -1.8512 0.2228 1.9101
C -3.0832 -0.5921 2.1753
C -0.3262 1.9379 2.5969
C -1.4388 1.1540 2.8612
F -3.1683 -0.9557 3.4600
H 1.2325 2.4024 1.2004
H 1.5122 1.4725 -0.9356
N 2.7451 -1.9628 -1.9032
C 0.3633 1.7889 1.3986
C 2.3040 -1.4760 -3.0907
C 0.7291 0.7322 -0.8013
H -1.9805 1.2568 3.7898
O 2.6343 -1.9478 -4.1598
C -1.1695 0.0737 0.7134
F -4.1994 0.0951 1.8935
H -0.2077 -0.9474 -1.6524
F -3.1177 -1.7087 1.4416
H -1.5211 -0.6504 -0.0064
C 1.3938 -0.2562 -2.9968
C 0.5583 -0.1869 -1.7592
SMILES: NC(=O)C/C=C/c1cccc(C(F)(F)F)c1

27
C11H12N2O2
C -1.7249 1.5104 0.9072
H 0.3807 -1.2064 -2.4804
C 1.0464 1.3507 0.8281
C -1.9605 0.1684 -1.1503
H -1.4574 2.6410 2.7082
H -0.3731 -2.7073 1.2579
C -1.6851 -0.9032 -1.9129
O 3.2200 2.1058 1.4094
C -1.1124 0.8188 -0.1433
H 1.0336 2.4911 2.6307
H -2.9517 0.5958 -1.2553
O 1.3729 -2.2210 -0.4292
C 0.2839 0.7731 -0.1812
C -0.4178 -1.7171 -1.9437
H -2.8052 1.5736 0.9386
C 0.4199 2.0300 1.8705
C 2.5436 1.2701 0.8346
C -0.9662 2.1108 1.9047
H -1.6882 -2.2259 0.2465
C 0.1665 -2.1427 -0.6048
N 3.0782 0.2230 0.1542
H -0.6066 -2.6418 -2.4919
H 0.7881 0.3141 -1.0170
H -2.4631 -1.2233 -2.5942
N -0.7286 -2.5041 0.3408
H 4.0735 0.1155 0.2374
H 2.5334 -0.5992 -0.0646
SMILES: NC(=O)C/C=C\c1cccc(C(N)=O)c1

25
C10H12N2O
H 1.3938 -1.4636 -0.6913
C -1.3525 -3.7252 0.3962
H -1.2971 1.2108 -0.5141
C 0.7466 0.5646 -0.2944
H -1.5963 -0.9075 -0.4225
H -1.8710 3.5283 -0.5261
C -0.2799 1.5123 -0.2995
C 1.2950 3.2559 0.2261
H 0.1020 -3.3895 -1.1020
N -0.9989 -3.2121 1.6013
N -1.0600 3.7823 0.0126
H -0.7801 4.7308 -0.1719
H 1.5044 4.2973 0.4326
C 0.5019 -0.8618 -0.5432
C 2.0541 0.9824 -0.0380
H 3.3313 2.6416 0.4252
C 2.3187 2.3220 0.2229
O -1.9926 -4.7515 0.2793
H 2.8567 0.2577 -0.0385
H -0.4832 -2.3556 1.6707
C -0.0183 2.8548 -0.0405
C -0.8521 -2.9440 -0.8136
C -0.6871 -1.4753 -0.5873
H -1.5610 -3.1498 -1.6140
H -1.2745 -3.7046 2.4300
SMILES: NC(=O)C/C=C/c1cccc(N)c1

25
C10H12N2O
H 1.3938 2.8253 -0.7489
H 0.1241 -4.2475 0.5127
H -1.8388 -3.3347 1.6621
H -0.6273 2.3676 -2.0561
C 0.8971 1.8657 -0.6623
C 1.6217 0.8359 -0.2039
N -1.7581 -2.4776 1.1418
C 2.0802 -1.5907 -0.2860
H 2.3777 -3.7115 -0.3349
N -1.6087 3.8021 -0.1893
H -0.7563 -0.0698 0.7955
C -0.4675 -2.1897 0.6952
H -1.1676 4.3267 -0.9183
H 2.6679 1.0285 0.0072
C 1.6902 -2.9100 -0.1029
C -0.5361 1.8264 -1.1121
C -1.4565 2.4572 -0.0799
H -2.2076 -1.7106 1.6145
C 1.1865 -0.5539 0.0047
H 3.0679 -1.3591 -0.6606
C 0.4230 -3.2161 0.3774
C -0.0757 -0.8625 0.5121
O -2.0005 1.8161 0.7998
H -0.8672 0.8033 -1.2663
H -2.1621 4.2790 0.4983
SMILES: NC(=O)C/C=C\c1cccc(N)c1

24
C10H11NO2
C -1.8743 1.3874 -0.1471
H -0.4576 0.4896 1.8670
C 1.1929 -0.4058 0.9636
O 2.5234 -3.1525 2.9211
C 0.0604 0.9359 -1.5038
H -3.5298 2.2984 -1.1624
H 0.8770 1.1775 -3.7828
C -1.8943 1.9555 -2.4924
C 0.0633 0.3118 0.9308
C -0.5949 1.4644 -2.6054
H 2.8225 -0.7304 2.3261
O -0.0107 1.5379 -3.8349
H -2.3744 1.3591 0.8113
H -2.3807 2.3635 -3.3659
C 1.7700 -0.9857 2.2153
H 0.5344 -4.0698 1.7235
C -2.5241 1.9148 -1.2591
H 1.7262 -0.6197 0.0435
H -0.0046 -2.5229 1.1428
C 1.6998 -2.5063 2.3050
C -0.5780 0.8842 -0.2592
H 1.2443 -0.5936 3.0882
H 1.0772 0.5790 -1.6133
N 0.6320 -3.0725 1.6880
SMILES: NC(=O)C/C=C/c1cccc(O)c1